Heats of reaction, calculated (gas phase, 298.15 K, ±0.03 eV)

reaction	reaction enthalpy (eV)	Gibbs energy of reaction (eV)	log10 K
C=Cc1cc(OC(C)=O)cc(S)n1 + O (water) ⇌ CC(=O)Oc1cc(S)nc(C(C)O)c1	-0.474	0.019	-0.3
C=Cc1cc(OC(C)=O)cc(S)n1 + [H][H] (hydrogen) ⇌ CCc1cc(OC(C)=O)cc(S)n1	-1.237	-0.871	14.7
C=Cc1cc(S(C)(=O)=O)cc(Br)n1 + Cl (hydrogen chloride) ⇌ C=Cc1cc(S(C)(=O)=O)cc(Cl)n1 + Br (hydrogen bromide)	0.026	0.026	-0.4
C=Cc1cc(S(C)(=O)=O)cc(Br)n1 + C=CC=C (1,3-butadiene) ⇌ CS(=O)(=O)c1cc(Br)nc(C2CC=CCC2)c1	-1.666	-1.024	17.3
C=Cc1cc(S(C)(=O)=O)cc(C=O)n1 + CN (methylamine) ⇌ C=Cc1cc(S(C)(=O)=O)cc(C=NC)n1 + O (water)	-0.315	-0.259	4.4
C=Cc1cc(S(C)(=O)=O)cc(C=O)n1 + Cl (hydrogen chloride) ⇌ CC(Cl)c1cc(S(C)(=O)=O)cc(C=O)n1	-0.591	-0.123	2.1
C=Cc1cc(S)nc(S(C)(=O)=O)c1 + O[N+](=O)[O-] (nitric acid) ⇌ C=Cc1cc(S(C)(=O)=O)nc(S)c1[N+](=O)[O-] + O (water)	-0.926	-0.838	14.2
C=Cc1cc(S)nc(S(C)(=O)=O)c1 + C (methane) ⇌ C=C (ethylene) + Cc1cc(S)nc(S(C)(=O)=O)c1	0.268	0.205	-3.5
C=Cc1cc(SC)cc(C(C)C)n1 + ClCl (chlorine) ⇌ C=Cc1cc(SC)cc(C(C)(C)Cl)n1 + Cl (hydrogen chloride)	-1.362	-1.311	22.2
C=Cc1cc(SC)cc(C(C)C)n1 + O (water) ⇌ CSc1cc(CCO)nc(C(C)C)c1	-0.417	0.088	-1.5
CC(=O)Nc1cc(C#N)cc(S)n1 + O (water) ⇌ CC(=O)O (acetic acid) + N#Cc1cc(N)nc(S)c1	0.012	-0.045	0.8
CC(=O)Nc1cc(C#N)cc(S)n1 + C (methane) ⇌ C#N (hydrogen cyanide) + CC(=O)Nc1cc(C)cc(S)n1	0.217	0.171	-2.9
CC(=O)Nc1cc(C(C)C)cc(Br)n1 + ClCl (chlorine) ⇌ CC(=O)Nc1cc(C(C)C)c(Cl)c(Br)n1 + Cl (hydrogen chloride)	-1.109	-1.078	18.2
CC(=O)Nc1cc(C(C)C)cc(Br)n1 + C (methane) ⇌ CC (ethane) + CC(C)c1cc(Br)nc(NC=O)c1	0.392	0.388	-6.6